Bonds broken and formed, calculated (gas phase, 298.15 K, bond dissociation enthalpies in kcal/mol, ±0.5 kcal/mol):

CCn1nnc(C=O)n1 + OO → O=CO + CCn1nnc(O)n1
Broken: C-C in CCn1nnc(C=O)n1 103.1, O-O in OO 50.1
Formed: C-O in O=CO 109.2, C-O in CCn1nnc(O)n1 121.5
ΔH = 153.2 - 230.7 = -77.5 kcal/mol

C#CCC=C=C + CCl → C + C#CC(Cl)C=C=C
Broken: H-C in C#CCC=C=C 79.2, C-Cl in CCl 83.6
Formed: H-C in C 104.7, C-Cl in C#CC(Cl)C=C=C 60.1
ΔH = 162.8 - 164.8 = -2.0 kcal/mol